## Bonds broken and formed (calculated, isolated molecules, 298.15 K, bond dissociation enthalpies in kJ/mol, from a machine-learned potential, ±2 kJ/mol)

O=S(=O)(CC1CC1)NCO + ammonia (N) → NS(=O)(=O)CC1CC1 + NCO
Broken: S-N in O=S(=O)(CC1CC1)NCO 319.2, N-H in ammonia (N) 448.6
Formed: S-N in NS(=O)(=O)CC1CC1 324.7, N-H in NCO 423.8
ΔH = 767.8 - 748.5 = 19.3 kJ/mol